**Geometry (calculated, gas phase, Å, at the energy minimum)**

**O=C(O)c1cncc(-c2ccccc2)c1, C12H9NO2**

Rotational constants (GHz): 1.468, 0.317, 0.268

24
O=C(O)c1cncc(-c2ccccc2)c1
O -3.18 0.57 -2.47
C -2.84 -0.58 -2.37
O -3.46 -1.58 -3.02
C -1.72 -1.05 -1.52
C -1.38 -2.39 -1.41
N -0.37 -2.82 -0.66
C 0.33 -1.91 0.01
C 0.07 -0.53 -0.01
C 0.89 0.41 0.77
C 1.34 0.07 2.05
C 2.12 0.96 2.79
C 2.45 2.21 2.26
C 2.00 2.55 0.99
C 1.23 1.67 0.25
C -0.99 -0.10 -0.81
H -4.16 -1.17 -3.54
H -1.94 -3.14 -1.95
H 1.16 -2.28 0.60
H 1.07 -0.88 2.48
H 2.45 0.69 3.78
H 3.05 2.90 2.83
H 2.26 3.52 0.57
H 0.90 1.94 -0.74
H -1.26 0.94 -0.87

**CC=C=C[S@](C)=O, C5H8OS**

Rotational constants (GHz): 5.382, 1.006, 0.914

15
CC=C=C[S@](C)=O
C -1.01 1.09 2.68
C 0.04 1.13 1.61
C -0.13 0.68 0.40
C -0.29 0.17 -0.79
S 0.07 -1.56 -1.08
C 1.31 -1.26 -2.35
O -1.09 -2.13 -1.79
H -1.25 2.09 3.02
H -1.92 0.62 2.31
H -0.66 0.52 3.54
H 1.00 1.58 1.86
H -0.70 0.71 -1.63
H 0.85 -0.69 -3.15
H 1.63 -2.23 -2.71
H 2.15 -0.72 -1.91